Calculated positions (Å), relaxed molecules. Atoms in the order of the SMILES, hydrogens last

| atom | x (Å) | y (Å) | z (Å) |
| --- | --- | --- | --- |
| C1 | -0.657 | 3.194 | 1.525 |
| C2 | -0.377 | 1.926 | 1.229 |
| C3 | 0.379 | 1.492 | 0.010 |
| C4 | -0.502 | 0.692 | -0.910 |
| O5 | 0.149 | -0.212 | -1.813 |
| C6 | -0.708 | -0.754 | -0.781 |
| C7 | -0.056 | -1.623 | 0.259 |
| C8 | 0.681 | -2.794 | -0.377 |
| O9 | 1.854 | -2.379 | -1.048 |
| H10 | -0.327 | 4.003 | 0.888 |
| H11 | -1.214 | 3.455 | 2.413 |
| H12 | -0.723 | 1.137 | 1.889 |
| H13 | 0.751 | 2.366 | -0.528 |
| H14 | 1.244 | 0.889 | 0.285 |
| H15 | -1.301 | 1.259 | -1.377 |
| H16 | -1.630 | -1.153 | -1.191 |
| H17 | -0.838 | -1.998 | 0.921 |
| H18 | 0.653 | -1.059 | 0.865 |
| H19 | 0.999 | -3.495 | 0.392 |
| H20 | 0.009 | -3.329 | -1.058 |
| H21 | 1.617 | -1.620 | -1.591 |

Bonds of each atom but hydrogen, with their lengths:
C1: C2 1.332, H10 1.081, H11 1.080
C2: C1 1.332, C3 1.499, H12 1.085
C3: C2 1.499, C4 1.504, H13 1.092, H14 1.090
C4: C3 1.504, O5 1.434, C6 1.466, H15 1.085
O5: C4 1.434, C6 1.447
C6: C4 1.466, O5 1.447, C7 1.504, H16 1.085
C7: C6 1.504, C8 1.523, H17 1.091, H18 1.090
C8: C7 1.523, O9 1.414, H19 1.088, H20 1.096
O9: C8 1.414, H21 0.963

Double bond: C1=C2

SMILES: C=CC[C@H]1O[C@H]1CCO


| atom | x (Å) | y (Å) | z (Å) |
| --- | --- | --- | --- |
| O1 | -1.637 | 0.698 | -0.333 |
| C2 | -0.517 | 0.258 | -0.474 |
| C3 | -0.092 | -1.075 | 0.082 |
| C4 | -0.709 | -1.333 | 1.452 |
| C5 | 0.005 | -0.523 | 2.522 |
| O6 | 0.160 | 0.841 | 2.151 |
| C7 | 0.476 | 1.111 | -1.271 |
| O8 | -0.100 | 2.326 | -1.617 |
| C9 | 0.918 | 0.392 | -2.542 |
| F10 | 1.639 | -0.702 | -2.251 |
| F11 | -0.129 | -0.003 | -3.270 |
| F12 | 1.672 | 1.177 | -3.301 |
| H13 | -0.420 | -1.826 | -0.640 |
| H14 | 0.995 | -1.130 | 0.126 |
| H15 | -1.768 | -1.076 | 1.421 |
| H16 | -0.636 | -2.391 | 1.702 |
| H17 | 1.019 | -0.897 | 2.657 |
| H18 | -0.514 | -0.609 | 3.480 |
| H19 | -0.710 | 1.246 | 2.119 |
| H20 | 1.370 | 1.260 | -0.659 |
| H21 | -1.028 | 2.253 | -1.351 |

Bonds of each atom but hydrogen, with their lengths:
O1: C2 1.212
C2: O1 1.212, C3 1.506, C7 1.533
C3: C2 1.506, C4 1.525, H13 1.092, H14 1.089
C4: C3 1.525, C5 1.520, H15 1.090, H16 1.090
C5: C4 1.520, O6 1.422, H17 1.089, H18 1.093
O6: C5 1.422, H19 0.960
C7: C2 1.533, O8 1.388, C9 1.526, H20 1.094
O8: C7 1.388, H21 0.968
C9: C7 1.526, F10 1.342, F11 1.335, F12 1.327
F10: C9 1.342
F11: C9 1.335
F12: C9 1.327

Double bond: O1=C2

SMILES: O=C(CCCO)[C@H](O)C(F)(F)F


| atom | x (Å) | y (Å) | z (Å) |
| --- | --- | --- | --- |
| C1 | 3.589 | 4.581 | 0.702 |
| O2 | 3.076 | 3.302 | 0.298 |
| C3 | 1.766 | 3.273 | 0.116 |
| O4 | 1.016 | 4.204 | 0.266 |
| C5 | 1.282 | 1.887 | -0.336 |
| O6 | 2.091 | 1.045 | -0.676 |
| C7 | -0.175 | 1.712 | -0.343 |
| C8 | -0.771 | 0.511 | -0.405 |
| C9 | -0.057 | -0.826 | -0.470 |
| O10 | 0.514 | -1.029 | -1.746 |
| C11 | -1.007 | -1.956 | -0.162 |
| C12 | -1.618 | -2.010 | 1.090 |
| C13 | -2.506 | -3.028 | 1.409 |
| C14 | -2.781 | -4.000 | 0.456 |
| Cl15 | -3.886 | -5.278 | 0.842 |
| C16 | -2.183 | -3.967 | -0.795 |
| C17 | -1.294 | -2.941 | -1.099 |
| H18 | 4.655 | 4.440 | 0.817 |
| H19 | 3.133 | 4.885 | 1.640 |
| H20 | 3.374 | 5.325 | -0.060 |
| H21 | -0.763 | 2.615 | -0.271 |
| H22 | -1.854 | 0.482 | -0.408 |
| H23 | 0.733 | -0.825 | 0.289 |
| H24 | 1.271 | -0.433 | -1.780 |
| H25 | -1.398 | -1.250 | 1.831 |
| H26 | -2.977 | -3.074 | 2.379 |
| H27 | -2.410 | -4.737 | -1.518 |
| H28 | -0.817 | -2.906 | -2.067 |

Bonds of each atom but hydrogen, with their lengths:
C1: O2 1.436, H18 1.081, H19 1.086, H20 1.086
O2: C1 1.436, C3 1.323
C3: O2 1.323, O4 1.205, C5 1.536
O4: C3 1.205
C5: C3 1.536, O6 1.216, C7 1.467
O6: C5 1.216
C7: C5 1.467, C8 1.342, H21 1.080
C8: C7 1.342, C9 1.517, H22 1.083
C9: C8 1.517, O10 1.413, C11 1.508, H23 1.096
O10: C9 1.413, H24 0.964
C11: C9 1.508, C12 1.394, C17 1.389
C12: C11 1.394, C13 1.388, H25 1.084
C13: C12 1.388, C14 1.389, H26 1.079
C14: C13 1.389, Cl15 1.733, C16 1.387
Cl15: C14 1.733
C16: C14 1.387, C17 1.391, H27 1.080
C17: C11 1.389, C16 1.391, H28 1.080

Double bonds: C3=O4, C5=O6, C7=C8
Aromatic bonds: C11:C12, C11:C17, C12:C13, C13:C14, C14:C16, C16:C17

SMILES: COC(=O)C(=O)/C=C\[C@H](O)c1ccc(Cl)cc1